Proton affinities of C#CCOC(C)=N, calculated (gas phase, 298.15 K, machine-learned potential, ±1.8 kJ/mol):

ion formed	atom	proton affinity (kJ/mol)
C#CCOC(C)=[NH2+]	N	935
C#CC[OH+]C(C)=N	O	763